**Calculated enthalpies of homolysis of CC(C)C(Oc1ncncn1)n1ccnc1CO (isolated molecules, 298.15 K, ±0.7 kcal/mol)**

bond: radicals formed | enthalpy of homolysis (kcal/mol)
- C-C: [CH3] (methyl radical) + C[CH]C(Oc1ncncn1)n1ccnc1CO | 90.4
- C-C: C[CH]C (isopropyl radical) + OCc1nccn1[CH]Oc1ncncn1 | 91.4
- C-O: CC(C)[CH]n1ccnc1CO + [O]c1ncncn1 | 89.8
- C-O: CC(C)C([O])n1ccnc1CO + [c]1ncncn1 | 109.9
- C-N: CC(C)[CH]Oc1ncncn1 + OCC1=NC=C[N]1 | 82.0
- C-C: CC(C)C(Oc1ncncn1)n1[c]ncc1 + [CH2]O | 107.5
- C-O: [CH2]c1nccn1C(Oc1ncncn1)C(C)C + [OH] (hydroxyl radical) | 83.0
- C-H: [CH2]C(C)C(Oc1ncncn1)n1ccnc1CO + [H] (hydrogen atom) | 103.0
- C-H: C[C](C)C(Oc1ncncn1)n1ccnc1CO + [H] (hydrogen atom) | 98.6
- C-H: CC(C)[C](Oc1ncncn1)n1ccnc1CO + [H] (hydrogen atom) | 101.3
- C-H: CC(C)C(Oc1n[c]ncn1)n1ccnc1CO + [H] (hydrogen atom) | 108.4
- C-H: CC(C)C(Oc1ncncn1)n1[c]cnc1CO + [H] (hydrogen atom) | 120.2
- C-H: CC(C)C(Oc1ncncn1)n1c[c]nc1CO + [H] (hydrogen atom) | 117.5
- C-H: CC(C)C(Oc1ncncn1)n1ccnc1[CH]O + [H] (hydrogen atom) | 82.6
- O-H: CC(C)C(Oc1ncncn1)n1ccnc1C[O] + [H] (hydrogen atom) | 106.1